Conformers, calculated (isolated molecules, atoms numbered as in the SMILES, hydrogens last, ±0.4 kJ/mol)

CC(=O)O[C@H]1CCC=C[C@@H]1c1ccc(Cl)cc1:

conformer	shape	ΔE (kJ/mol)
1	C1-C2-O4-C5 180°; C2-O4-C5-C6 160°; C9-C10-C11-C12 157°	0.0
2	C1-C2-O4-C5 178°; C2-O4-C5-C6 85°; C9-C10-C11-C12 133°	1.6
3	C1-C2-O4-C5 -180°; C2-O4-C5-C6 80°; C9-C10-C11-C12 -28°	5.7

CC(=O)O[C@H]1CCC=C[C@@H]1c1ccco1:

conformer	shape	ΔE (kJ/mol)
1	C1-C2-O4-C5 -180°; C2-O4-C5-C6 80°; C9-C10-C11-C12 -18°	0.0
2	C1-C2-O4-C5 178°; C2-O4-C5-C6 84°; C9-C10-C11-C12 123°	0.7
3	C1-C2-O4-C5 179°; C2-O4-C5-C6 160°; C9-C10-C11-C12 -18°	0.8
4	C1-C2-O4-C5 178°; C2-O4-C5-C6 85°; C9-C10-C11-C12 -32°	2.4
5	C1-C2-O4-C5 -180°; C2-O4-C5-C6 80°; C9-C10-C11-C12 120°	5.3

CC(C)(C)[C@H]1C=CCC[C@H]1C(=O)O:

conformer	shape	ΔE (kJ/mol)
1	C1-C2-C5-C6 -72°; C9-C10-C11-O12 19°; C10-C11-O13-H31 -180°	0.0
2	C1-C2-C5-C6 -56°; C9-C10-C11-O12 -120°; C10-C11-O13-H31 -180°	1.2
3	C1-C2-C5-C6 50°; C9-C10-C11-O12 -157°; C10-C11-O13-H31 -179°	5.6
4	C1-C2-C5-C6 164°; C9-C10-C11-O12 19°; C10-C11-O13-H31 -2°	19.3

CC(C)(C)[C@H]1C=CCC[C@@H]1C(=O)O:

conformer	shape	ΔE (kJ/mol)
1	C1-C2-C5-C6 -177°; C9-C10-C11-O12 -85°; C10-C11-O13-H31 -175°	0.0
2	C1-C2-C5-C6 -176°; C9-C10-C11-O12 97°; C10-C11-O13-H31 176°	4.3
3	C1-C2-C5-C6 -72°; C9-C10-C11-O12 -122°; C10-C11-O13-H31 180°	5.2
4	C1-C2-C5-C6 49°; C9-C10-C11-O12 -1°; C10-C11-O13-H31 -179°	5.8

CC(C)(C)[C@H]1C=CCC[C@H]1C1CC1:

conformer	shape	ΔE (kJ/mol)
1	C1-C2-C5-C6 67°; C9-C10-C11-C12 -132°	0.0
2	C1-C2-C5-C6 43°; C9-C10-C11-C12 -154°	8.3
3	C1-C2-C5-C6 -176°; C9-C10-C11-C12 59°	15.9

CC(C)(C)[C@H]1C=CCC[C@@H]1C1CC1:

conformer	shape	ΔE (kJ/mol)
1	C1-C2-C5-C6 168°; C9-C10-C11-C12 150°	0.0
2	C1-C2-C5-C6 165°; C9-C10-C11-C12 -172°	6.5
3	C1-C2-C5-C6 48°; C9-C10-C11-C12 13°	15.1
4	C1-C2-C5-C6 62°; C9-C10-C11-C12 55°	16.5
5	C1-C2-C5-C6 56°; C9-C10-C11-C12 -150°	18.0